## Calculated conformers (isolated molecules, atoms numbered as in the SMILES, hydrogens last, from a machine-learned potential, ±0.1 kcal/mol)

### CC(C)(C)C[P@@H]O

conformer  shape                                                   energy above the lowest (kcal/mol)
1          C1-C2-C5-P6 -174°; C2-C5-P6-O7 92°; C5-P6-O7-H20 -136°  0.00
2          C1-C2-C5-P6 56°; C2-C5-P6-O7 -176°; C5-P6-O7-H20 -134°  0.77
3          C1-C2-C5-P6 63°; C2-C5-P6-O7 87°; C5-P6-O7-H20 47°      0.77
4          C1-C2-C5-P6 -70°; C2-C5-P6-O7 -70°; C5-P6-O7-H20 -132°  1.02

### CO[C@@]1(F)CCC[C@H]2CCS[C@@H]21

conformer  shape                                                                                              energy above the lowest (kcal/mol)
1          C1-O2-C3-F4 -64°; O2 on C3 equatorial; F4 on C3 axial; C9 on C8 equatorial; S11 on C12 equatorial  0.00
2          C1-O2-C3-F4 60°; O2 on C3 equatorial; F4 on C3 axial; C9 on C8 equatorial; S11 on C12 equatorial   0.29
3          C1-O2-C3-F4 166°; O2 on C3 equatorial; F4 on C3 axial; C9 on C8 equatorial; S11 on C12 equatorial  3.23
4          C1-O2-C3-F4 67°                                                                                    4.20
5          C1-O2-C3-F4 -49°                                                                                   5.73

### CO[C@@]1(F)CCC[C@H]2CCS[C@H]21

conformer  shape                                                                                         energy above the lowest (kcal/mol)
1          C1-O2-C3-F4 64°; O2 on C3 equatorial; F4 on C3 axial; C9 on C8 equatorial; S11 on C12 axial   0.00
2          C1-O2-C3-F4 -68°; O2 on C3 equatorial; F4 on C3 axial; C9 on C8 equatorial; S11 on C12 axial  0.82
3          C1-O2-C3-F4 -64°; O2 on C3 axial; F4 on C3 equatorial; C9 on C8 axial; S11 on C12 equatorial  3.21

### CCO[C@@](NB(O)O)(c1sc(C)c(C)c1C(=O)C(N)=O)[P@@](C)CF

conformer  shape                                                                                                                    energy above the lowest (kcal/mol)
1          C1-C2-O3-C4 177°; C2-O3-C4-N5 -75°; O3-C4-N5-B6 -28°; C4-N5-B6-O7 13°; N5-B6-O7-H31 -5°; hydrogen bond O7-H···O3 1.93 Å  0.00
2          C1-C2-O3-C4 -179°; C2-O3-C4-N5 -179°; O3-C4-N5-B6 149°; C4-N5-B6-O7 -170°; N5-B6-O7-H31 14°                              5.05

### O=CC[SiH2]C(F)F

conformer  shape                                                    energy above the lowest (kcal/mol)
1          O1-C2-C3-Si4 5°; C2-C3-Si4-C5 -60°; C3-Si4-C5-F6 -47°    0.00
2          O1-C2-C3-Si4 0°; C2-C3-Si4-C5 -180°; C3-Si4-C5-F6 58°    0.44
3          O1-C2-C3-Si4 93°; C2-C3-Si4-C5 174°; C3-Si4-C5-F6 59°    0.52
4          O1-C2-C3-Si4 -96°; C2-C3-Si4-C5 -73°; C3-Si4-C5-F6 54°   1.19
5          O1-C2-C3-Si4 98°; C2-C3-Si4-C5 -46°; C3-Si4-C5-F6 -171°  1.33